## Proton affinities, computed (gas phase, 298.15 K, machine-learned potential, ±3 kJ/mol)

### O=[N+]([O-])C1CCC(S)CC1C(F)(F)F

ion formed,atom,proton affinity (kJ/mol)
O=[N+]([O-])C1CCC([SH2+])CC1C(F)(F)F,S,774.1

### O=[N+]([O-])C1CCC(c2ccccc2)C(CO)C1

ion formed,atom,proton affinity (kJ/mol)
O=[N+]([O-])C1CCC(c2ccccc2)C(C[OH2+])C1,O,829.5